# Proton affinity by substituent (calculated, isolated molecules, 298.15 K, ±2 kJ/mol)

substituent	molecule	product	proton affinity (kJ/mol)
cyano	N#Cc1cccnc1OO	N#Cc1ccc[nH+]c1OO	866
methylsulfonyl	CS(=O)(=O)c1cccnc1OO	CS(=O)(=O)c1ccc[nH+]c1OO	881
carbamoyl	NC(=O)c1cccnc1OO	NC(=O)c1ccc[nH+]c1OO	885
carboxy	O=C(O)c1cccnc1OO	O=C(O)c1ccc[nH+]c1OO	899
acetamido	CC(=O)Nc1cccnc1OO	CC(=O)Nc1ccc[nH+]c1OO	910
acetoxy	CC(=O)Oc1cccnc1OO	CC(=O)Oc1ccc[nH+]c1OO	913
vinyl	C=Cc1cccnc1OO	C=Cc1ccc[nH+]c1OO	917